## Calculated geometry (isolated molecules, Å, at the energy minimum)

### C[C@@](N)(NS(=O)(=O)[C@H]1CCN[C@@H]1[Si](C)(C)C)Oc1ccccn1, C14H26N4O3SSi

Rotational constants (GHz): 0.392, 0.142, 0.123

49
C14H26N4O3SSi
C -1.50 0.22 -3.27
C -1.99 0.40 -1.84
N -3.03 -0.54 -1.57
N -0.87 0.23 -0.94
S -1.01 0.13 0.70
O -2.40 0.11 1.06
O -0.14 1.12 1.25
C -0.33 -1.46 1.10
C -0.98 -2.60 0.29
C 0.12 -3.05 -0.65
N 1.32 -2.87 0.17
C 1.18 -1.54 0.81
Si 2.31 -1.48 2.33
C 2.37 0.23 3.06
C 1.66 -2.71 3.58
C 4.02 -1.99 1.77
O -2.58 1.74 -1.70
C -1.83 2.86 -1.74
C -2.53 4.06 -1.56
C -1.82 5.23 -1.60
C -0.44 5.19 -1.81
C 0.15 3.95 -1.97
N -0.53 2.79 -1.94
H -1.15 -0.80 -3.39
H -2.33 0.41 -3.95
H -0.69 0.91 -3.49
H -3.44 -0.35 -0.67
H -3.74 -0.46 -2.29
H -0.17 0.93 -1.16
H -0.57 -1.55 2.16
H -1.88 -2.29 -0.23
H -1.24 -3.41 0.97
H 0.13 -2.40 -1.54
H 0.02 -4.08 -0.97
H 2.17 -2.93 -0.37
H 1.44 -0.74 0.10
H 2.75 0.96 2.34
H 1.38 0.58 3.36
H 3.02 0.24 3.94
H 1.53 -3.69 3.11
H 0.70 -2.40 4.00
H 2.36 -2.82 4.41
H 4.01 -3.01 1.37
H 4.40 -1.32 1.00
H 4.72 -1.97 2.61
H -3.60 4.03 -1.39
H -2.32 6.18 -1.46
H 0.16 6.09 -1.84
H 1.22 3.86 -2.13

### C[C@@](N)(NS(=O)(=O)[C@H]1CCN[C@H]1[Si](C)(C)C)Oc1ccccn1, C14H26N4O3SSi

Rotational constants (GHz): 0.459, 0.120, 0.108

49
C14H26N4O3SSi
C -1.96 -2.99 -1.09
C -0.99 -1.82 -1.10
N -1.68 -0.58 -1.24
N -0.24 -1.85 0.14
S 0.58 -0.56 0.73
O 1.65 -1.12 1.50
O 0.86 0.38 -0.31
C -0.59 0.20 1.84
C -1.01 -0.79 2.95
C -0.35 -0.24 4.24
N 0.64 0.76 3.83
C 0.05 1.37 2.63
Si 1.19 2.73 1.92
C 1.25 4.01 3.28
C 0.39 3.50 0.41
C 2.92 2.13 1.58
O 0.03 -2.05 -2.13
C -0.25 -1.98 -3.44
C 0.84 -2.13 -4.30
C 0.61 -2.07 -5.66
C -0.69 -1.86 -6.12
C -1.70 -1.72 -5.19
N -1.49 -1.78 -3.86
H -2.65 -2.86 -0.26
H -1.41 -3.92 -0.96
H -2.50 -3.03 -2.03
H -2.26 -0.64 -2.06
H -1.01 0.17 -1.37
H 0.32 -2.68 0.25
H -1.41 0.51 1.20
H -2.10 -0.82 3.03
H -0.67 -1.80 2.73
H -1.10 0.26 4.85
H 0.11 -1.02 4.83
H 1.48 0.27 3.54
H -0.81 1.95 2.98
H 1.89 4.85 3.00
H 0.26 4.41 3.50
H 1.64 3.57 4.20
H 0.94 4.39 0.11
H 0.38 2.81 -0.43
H -0.63 3.80 0.63
H 2.96 1.43 0.75
H 3.56 2.98 1.35
H 3.34 1.64 2.46
H 1.82 -2.28 -3.89
H 1.43 -2.18 -6.36
H -0.92 -1.80 -7.18
H -2.72 -1.55 -5.49